Calculated geometry of O=[N+]([O-])/C=N\Cc1ccc(Cl)cc1, C8H7ClN2O2 (gas phase, Å, at the energy minimum)

20
O=[N+]([O-])/C=N\Cc1ccc(Cl)cc1
H -1.16 -1.40 0.96
C -0.68 0.18 -1.10
H -1.08 1.33 -2.88
H 2.97 0.05 -2.37
H -0.06 0.89 3.65
Cl 1.41 1.53 -4.22
O -2.48 0.29 1.69
C 0.28 -0.50 -0.36
H 0.47 -2.11 1.04
H -1.70 0.22 -0.75
C 1.59 -0.54 -0.82
H 2.35 -1.07 -0.24
C 0.98 0.75 -2.73
O -2.44 0.36 3.86
C -0.34 0.81 -2.29
C -0.41 0.30 2.81
N 0.35 -0.34 2.05
C -0.09 -1.18 0.94
N -1.91 0.32 2.77
C 1.95 0.08 -2.00

Rotational constants (GHz): 2.046, 0.286, 0.264